Computed positions (Å), displacements from the relaxed shape (Å), forces (eV/Å, ±0.009) and work on the way back, half of force times distance (eV), a distorted molecule. Atoms in the order of the SMILES, hydrogens last

**COC[C@H](Cc1ccc(C#N)cc1)C(=O)O**

29
positions, displacements, forces, work
C -0.19 0.98 3.49 -0.04 0.01 0.03 3.19 -1.15 -0.94 0.08
O -0.14 -0.21 2.71 -0.03 -0.02 0.05 1.23 -0.17 0.08 0.01
C -1.08 -0.25 1.68 0.04 -0.08 -0.01 -0.54 2.66 0.25 0.12
C -0.97 -1.49 0.88 0.03 -0.05 0.01 -1.30 0.73 -0.71 0.04
C 0.34 -1.65 0.21 -0.06 -0.02 -0.04 3.26 -0.90 2.18 0.13
C 0.73 -0.57 -0.67 -0.06 -0.06 0.01 1.39 4.00 -0.78 0.17
C 0.41 -0.52 -2.07 -0.05 0.03 -0.04 -0.37 -2.15 1.45 0.05
C 0.75 0.49 -2.90 -0.03 0.00 -0.02 0.51 -0.32 2.85 0.04
C 1.43 1.51 -2.30 -0.02 -0.10 0.08 1.31 5.25 -5.12 0.48
C 1.82 2.70 -3.28 0.03 0.00 -0.03 -1.67 -5.48 4.33 0.09
N 2.06 3.59 -3.93 -0.01 0.01 0.02 0.99 3.35 -2.55 0.01
C 1.76 1.72 -1.05 -0.03 0.05 -0.03 0.49 -2.49 5.83 0.16
C 1.42 0.59 -0.12 -0.04 -0.02 0.07 -0.71 0.49 -3.58 0.12
C -2.10 -1.47 -0.15 -0.01 0.00 0.03 5.25 -6.08 1.78 0.00
O -2.83 -0.66 -0.37 0.06 -0.07 0.01 -6.09 7.82 -1.17 0.46
O -2.11 -2.59 -0.85 -0.04 0.02 0.04 -0.29 -2.51 -1.93 0.06
H -0.04 1.86 2.87 -0.03 -0.01 0.02 0.03 0.25 -0.19 0.00
H -1.09 1.03 3.97 0.01 -0.03 -0.02 -2.38 0.32 1.51 0.03
H 0.67 0.88 4.21 0.01 -0.02 0.02 -1.05 0.28 -0.56 0.01
H -1.00 0.67 1.01 0.02 -0.04 -0.03 0.03 -0.76 0.57 -0.01
H -2.04 -0.17 2.18 0.07 -0.05 0.02 -0.64 -0.16 -0.42 0.02
H -1.09 -2.25 1.60 0.09 0.05 0.07 -0.37 -1.62 0.57 0.04
H 1.13 -1.66 1.10 0.02 0.03 0.03 -1.45 -0.14 -1.81 0.04
H 0.48 -2.58 -0.32 0.07 0.00 -0.03 -0.43 -0.42 0.10 0.02
H -0.07 -1.40 -2.46 -0.02 0.02 -0.03 -0.27 -0.16 -0.16 0.00
H 0.61 0.54 -3.89 0.08 0.09 0.04 -0.75 -0.25 -3.03 0.10
H 2.34 2.56 -0.61 0.03 0.03 0.03 -0.69 -0.68 -0.86 0.03
H 1.68 0.64 0.90 -0.04 -0.01 0.04 0.16 -0.09 0.79 -0.01
H -2.81 -2.58 -1.57 0.00 -0.03 -0.05 1.15 0.39 1.51 0.04

Sum of the work: 2.35 eV. Energy above the relaxed shape: 2.33 eV